Calculated geometry (isolated molecules, Å, at the energy minimum)

30
C15H14O
C -1.7708 -0.9312 -0.8085
C 3.2123 -1.7218 -1.1655
H -0.5604 2.4402 3.7336
C -0.6879 1.3104 1.9187
H -2.8542 3.3537 3.5402
H 2.4784 -0.9027 -3.0022
C 0.0771 -1.7084 -2.1455
H -1.9030 -2.5277 -2.2324
H 0.3099 0.9039 2.0169
C -2.7702 1.4620 0.7285
C -3.2637 2.3246 1.6997
C 2.3747 -0.7040 -1.9352
C -2.4709 2.6828 2.7846
H -4.2643 2.7228 1.6048
H 2.7468 -2.7110 -1.1815
C -1.4763 0.9429 0.8244
H 1.0402 0.8364 -0.1464
H 0.4689 -2.3774 -2.9017
H 3.9275 -2.1449 0.8861
H -2.8048 -1.0163 -0.5035
H -3.3839 1.2064 -0.1248
C -0.9484 0.0250 -0.2085
C 3.4659 -1.3525 0.2701
C -1.1814 2.1727 2.8902
H 4.1987 -1.8498 -1.6246
C 0.9178 -0.7640 -1.5558
O 3.2226 -0.2733 0.7536
C -1.2596 -1.7898 -1.7739
C 0.3921 0.0963 -0.5958
H 2.7668 0.2947 -1.7457

Structure: O=CCCc1cccc(-c2ccccc2)c1

25
C10H13NS
H -0.0744 -3.4858 -2.6131
H -2.9999 -0.3846 0.4691
C -0.6379 -3.0075 -0.5401
H 2.6419 0.8256 -1.8710
C 1.7867 1.4123 1.4469
S -0.1957 -1.0965 -2.1710
H -1.1295 -1.7816 1.2307
N -1.6321 1.2566 0.6064
C 1.6974 1.2949 -0.0449
H -0.7383 -3.9969 -0.1225
H 1.5561 2.4302 1.7661
C 0.3623 1.6433 -0.6537
C -0.7436 0.7415 -0.1521
H 3.6863 0.6691 -0.3526
H 2.7801 1.1490 1.8028
C -0.6640 -0.6770 -0.5648
H -2.5041 0.0921 2.1017
C 2.7298 0.9095 -0.7964
C -0.2832 -2.7681 -1.8381
H 1.0581 0.7608 1.9325
H 0.4307 1.5760 -1.7420
C -0.8594 -1.8098 0.1867
H 0.0794 2.6618 -0.3870
H -3.6047 1.1197 1.2028
C -2.7419 0.4653 1.1039

Structure: C=C(C)C/C(=N/C)c1cccs1

47
C18H25NO2S
C -4.0214 2.6564 -3.7206
C 2.3864 0.6839 2.6415
H 1.4384 0.2707 4.5615
N -2.1884 1.2589 -2.3726
H -2.1965 -0.9436 -4.3767
H 4.5296 -1.4590 3.8743
H 2.6751 1.6293 2.1776
C -2.9079 -0.7514 -3.5672
C -3.3049 1.5413 -3.1875
H -5.5813 2.5426 -5.3131
H -0.2206 -0.5788 -3.0707
C 1.6672 -0.1715 1.5845
H -0.5683 -0.1182 3.4298
H 1.1469 -2.2638 1.3405
H 0.4830 1.5307 1.1126
H -2.7796 -0.5390 -1.4300
C 0.3163 0.5469 1.5674
H 0.1139 0.9406 -1.2116
H 2.8981 -1.2209 4.5046
H -3.4550 -1.6708 -3.3657
H -3.9698 3.6974 -3.4559
C -2.1783 -0.2350 -2.2925
C -3.7404 0.4477 -3.8402
H 0.8890 -1.6572 2.9527
O -4.6638 0.7622 -4.7861
H 3.6299 -2.1688 1.7047
H 1.3214 -1.8112 -0.7252
H 2.4582 0.9510 -0.0537
C -0.0525 0.7571 3.0359
H 3.2784 -0.5757 0.1924
C 2.9425 -2.1148 2.5506
C 2.2952 -0.1028 0.1954
H -0.7186 1.6082 3.1599
C 1.5736 -1.6134 2.1018
C -0.7660 -0.7685 -2.1426
C 0.0220 -0.1300 -1.0061
H -0.8060 -1.8519 -1.9972
H 2.8600 -3.1199 2.9675
H -2.2503 1.6546 -1.4428
H 1.4322 1.9637 4.1240
H 1.9130 -0.6108 -1.8563
C 3.5146 -1.1813 3.5987
C 1.3168 0.9577 3.7265
C 1.4181 -0.7356 -0.8888
O 3.6071 0.1506 3.1191
C -4.8341 2.1135 -4.6720
S -0.9230 -0.2713 0.5516

Structure: c1cc2c(o1)C[C@@H](C[C@@H]1CC[C@@]34CCCO[C@@H]3CC[C@@H]4S1)N2

47
C18H25NO2S
C -0.7811 -0.5780 -2.1283
H 1.3584 2.0224 -2.7325
C 0.2795 0.4464 -1.6765
H -1.3907 -1.7554 0.3577
C -2.1178 -2.0384 -4.2160
H -2.2741 0.7053 -1.2387
H 1.5855 0.4200 -3.4453
C 2.6740 2.8229 5.8666
C 1.8557 2.0550 3.9669
H -0.2357 1.4609 -4.8244
H -0.8159 -0.3181 2.8491
O 2.5502 1.4694 6.0119
C -0.9390 -0.2091 -3.6135
C -1.6663 -2.7412 -2.9239
H -2.5107 -2.7945 -2.2370
S 1.2197 -0.1285 -0.2568
C -0.4211 1.2063 -3.7830
C 2.2529 3.2498 4.6416
H -1.0843 1.9556 -3.3471
H 0.5251 -0.4540 4.8310
C 0.0546 -0.5059 2.2147
H 2.1705 -0.1411 2.3044
H -3.1123 -2.3753 -4.4996
H 3.0993 3.3423 6.7050
C -0.2667 0.0135 0.8201
H -1.4237 -2.2918 -5.0263
H 1.5419 1.9989 1.9509
H -2.3400 -0.4122 0.9455
H 0.2096 -1.5880 2.1763
H 2.2455 4.2689 4.2985
N 1.1540 1.6418 2.8151
H 0.4534 -2.2393 -2.7482
H -0.4597 1.0871 0.8932
H -0.2920 1.2764 -1.2520
C -1.5243 -0.6754 0.2660
H -0.3381 -2.5429 -1.2205
H 2.1162 -1.1209 4.4329
C -1.9575 -0.3386 -1.1752
C 2.0725 1.0342 4.8169
C -0.4754 -2.0795 -2.1956
C 1.4806 -0.2420 4.3407
C 1.2666 0.1501 2.8492
H -1.4174 -3.7715 -3.1853
O -2.1838 -0.6118 -4.1260
C 0.8717 1.0715 -2.9384
H -2.8315 -0.9369 -1.4264
H -0.1784 -0.8084 -4.1377

Structure: c1cc2c(o1)C[C@@H](C[C@@H]1CC[C@@]34CCCO[C@H]3CC[C@@H]4S1)N2

47
C18H25NO2S
C -1.0216 -0.1944 1.8841
H -2.9482 1.8927 1.3750
H 5.9171 3.3918 -4.2603
O 5.6218 1.6262 -3.2187
C -3.3048 1.2255 0.5921
C -3.4380 -0.1883 1.1355
C -2.2631 1.0680 -0.5473
H 2.9129 0.1662 0.6681
C 3.5039 1.9608 -2.5773
H 3.3756 4.0181 -3.5328
O -3.9093 -0.2830 2.4572
H 4.6053 -1.0200 -2.0520
C -1.8080 -0.4128 -0.4995
H 1.0833 -0.1440 2.2992
H -4.9357 -2.0299 2.1036
H 0.5568 -1.6517 1.5641
C -4.1374 -1.6572 2.7585
H -1.1076 0.8937 1.8446
H -1.2438 -0.4685 2.9138
H 2.4965 -1.4218 0.0166
H -2.1829 -2.2903 3.3835
C 0.8544 -0.0422 0.1834
C -2.2284 -2.3232 1.2178
H -4.4940 -1.6881 3.7855
C 2.3211 -0.3478 -0.0940
H 1.5436 1.5966 -2.1377
C 4.3410 -0.0411 -1.6559
C 4.5429 1.1050 -2.5783
C 5.2034 2.8460 -3.6719
H 0.7237 1.0427 0.1597
H -2.6753 1.3065 -1.5254
H -4.2582 1.6123 0.2397
C -2.0604 -0.8316 0.9504
H -4.1325 -0.7437 0.4831
H 2.3263 -0.5191 -2.2354
H -1.4127 1.7301 -0.3903
H -3.1783 -3.5670 2.7167
C 2.8022 0.0936 -1.4633
H -2.4585 -1.0091 -1.1452
C 3.9193 3.1196 -3.3024
H -1.2813 -2.8612 1.1668
N 2.4655 1.5279 -1.7255
H 4.8698 0.1027 -0.7082
H -2.8728 -2.7427 0.4384
S -0.1597 -0.7576 -1.1460
C -2.8911 -2.5219 2.5876
C 0.4172 -0.5680 1.5420

Structure: c1cc2c(o1)C[C@@H](C[C@@H]1CC[C@@]34CCCO[C@H]3CC[C@H]4S1)N2

25
C8H15NO
C 0.1693 2.3649 0.7884
H -2.2509 -0.5582 -0.1136
C 0.1694 0.8436 0.6113
C -0.5584 -0.7768 -1.4674
C -1.7948 -0.0803 -0.9681
H -1.6036 0.6398 1.8405
C -0.1422 -2.0582 -0.8298
H -0.8457 2.7605 0.7302
H 1.3726 -2.2565 -2.2172
H -2.4739 0.3335 -1.6976
H 1.6589 -0.7408 0.5728
H -0.6654 -0.8521 1.7014
H -0.2370 1.3540 -1.4610
H 2.1251 0.6685 1.5239
H -0.0812 0.4765 2.7131
H 1.2381 -3.5290 -1.0613
H 0.5837 2.6336 1.7606
H 0.7699 2.8504 0.0173
H -0.3571 -0.7288 -2.5290
N 0.8419 -2.7204 -1.5051
H 2.1645 0.7473 -0.2399
C -0.5946 0.2295 1.7825
C -0.4670 0.5674 -0.7509
O -0.6368 -2.5160 0.1841
C 1.6151 0.3474 0.6145

Structure: CC(C)(C)[C@@H]1C[C@@H]1C(N)=O